# Isomers (calculated, isolated molecules, 298.15 K)

## C9H9N3 (±0.9 kJ/mol)

isomer: ΔH relative to the lowest isomer listed (kJ/mol)
- C(=N\c1ccc[nH]1)/c1cc[nH]c1: 0
- C(=N/c1ccc[nH]1)/c1cc[nH]c1: 23

## C3H7ClS (±1 kJ/mol)

- C[C@H](Cl)CS: 0
- C[C@H](S)CCl: 4
- SCCCCl: 10
- CC[C@H](S)Cl: 11
- CS[C@H](C)Cl: 12
- CCSCCl: 24

## C10H14O2 (±0.9 kJ/mol)

- C#C[C@H]1CCCO[C@@H](C(C)=O)C1: 0
- C#C[C@H]1CCCO[C@H](C(C)=O)C1: 2

## C7H13F (±1.5 kJ/mol)

- FC1CCCCCC1: 0
- C=C(C)CCCCF: 59
- CC(C)(F)CC1CC1: 59
- CCC[C@H](F)C1CC1: 79
- C[C@H](CF)CC1CC1: 93

## C8H11N7 (±3 kJ/mol)

- CN(c1nccc(CN)n1)c1nnc[nH]1: 0
- C=CC[C@H](c1nc[nH]n1)n1cnnc1N: 81

## C11H14FNO2S (±1.1 kJ/mol)

- CN(/C=C/c1ccc(F)cc1)CS(C)(=O)=O: 0
- CN(/C=C\c1ccc(F)cc1)CS(C)(=O)=O: 13

## C4H8ClNSi (±0.7 kJ/mol)

- [SiH3]/N=C/C=C/CCl: 0
- [SiH3]/N=C/C=C\CCl: 10
- [SiH3]/N=C\C=C/CCl: 21

## C8H5NO2 (±2 kJ/mol)

- N#Cc1ccc(C(=O)O)cc1: 0
- N#CCC1=CC(=O)C=CC1=O: 147
- C#Cc1cccnc1C(=O)O: 169
- C#Cc1ncccc1C(=O)O: 182
- N#CC(=C=O)Cc1ccco1: 228
- C#Cc1ccc([N+](=O)[O-])cc1: 457
- C#Cc1ccc(ON=O)cc1: 458
- N#Cc1ccc(/C=[O+]\[O-])cc1: 470